## Bond strengths (computed, isolated molecules, 298.15 K, some bonds left out, from a machine-learned potential, ±0.5 kcal/mol)

### c1ccc2[nH]nnc2c1

bond: radicals formed | bond dissociation enthalpy (kcal/mol)
- C-H: [c]1cccc2[nH]nnc12 + hydrogen atom, [H] | 115.0
- C-H: [c]1cccc2nn[nH]c12 + hydrogen atom, [H] | 113.9
- C-H: [c]1ccc2[nH]nnc2c1 + hydrogen atom, [H] | 113.4
- C-H: [c]1ccc2nn[nH]c2c1 + hydrogen atom, [H] | 113.2
- N-H: c1ccc2c(c1)[N]N=N2 + hydrogen atom, [H] | 104.0

### CS(=O)(=O)c1cc2ccc(C(=O)O)cc2o1

- C-H: CS(=O)(=O)c1[c]c2ccc(C(=O)O)cc2o1 + hydrogen atom, [H] | 122.1
- C-H: CS(=O)(=O)c1cc2ccc(C(=O)O)[c]c2o1 + hydrogen atom, [H] | 116.7
- C-H: CS(=O)(=O)c1cc2c[c]c(C(=O)O)cc2o1 + hydrogen atom, [H] | 114.7
- C-H: CS(=O)(=O)c1cc2[c]cc(C(=O)O)cc2o1 + hydrogen atom, [H] | 114.3
- O-H: CS(=O)(=O)c1cc2ccc(C([O])=O)cc2o1 + hydrogen atom, [H] | 110.1
- C-O: CS(=O)(=O)c1cc2ccc([C]=O)cc2o1 + hydroxyl radical, [OH] | 109.8
- C-C: CS(=O)(=O)c1cc2cc[c]cc2o1 + O=[C]O | 106.9
- C-H: [CH2]S(=O)(=O)c1cc2ccc(C(=O)O)cc2o1 + hydrogen atom, [H] | 104.3
- C-S: C[S](=O)=O + O=C(O)c1ccc2c[c]oc2c1 | 84.8
- C-S: methyl radical, [CH3] + O=C(O)c1ccc2cc([S](=O)=O)oc2c1 | 73.7

### O=Cc1cccc(C(=O)NCS)c1

- C-H: O=Cc1[c]ccc(C(=O)NCS)c1 + hydrogen atom, [H] | 113.6
- C-H: O=Cc1c[c]cc(C(=O)NCS)c1 + hydrogen atom, [H] | 113.3
- C-H: O=Cc1[c]c(C(=O)NCS)ccc1 + hydrogen atom, [H] | 112.3
- C-H: O=Cc1cc[c]c(C(=O)NCS)c1 + hydrogen atom, [H] | 111.6
- N-H: O=Cc1cccc(C(=O)[N]CS)c1 + hydrogen atom, [H] | 106.3
- C-C: O=Cc1c[c]ccc1 + O=[C]NCS | 102.6
- C-C: formyl radical, [CH]=O + O=C(NCS)c1c[c]ccc1 | 99.1
- C-N: O=[C]c1cccc(C=O)c1 + [NH]CS | 97.2
- C-H: O=Cc1cccc(C(=O)N[CH]S)c1 + hydrogen atom, [H] | 92.4
- C-H: O=[C]c1cccc(C(=O)NCS)c1 + hydrogen atom, [H] | 91.3
- C-N: [NH]C(=O)c1cccc(C=O)c1 + [CH2]S | 89.7
- S-H: O=Cc1cccc(C(=O)NC[S])c1 + hydrogen atom, [H] | 88.5
- C-S: [CH2]NC(=O)c1cccc(C=O)c1 + sulfanyl radical, [SH] | 68.6

### C=CCNC(=O)CO

- C-H: [CH]=CCNC(=O)CO + hydrogen atom, [H] | 111.2
- C-H: C=[C]CNC(=O)CO + hydrogen atom, [H] | 109.5
- N-H: C=CC[N]C(=O)CO + hydrogen atom, [H] | 108.4
- O-H: C=CCNC(=O)C[O] + hydrogen atom, [H] | 105.5
- C-N: C=CC[NH] + O=[C]CO | 99.2
- C-C: vinyl radical, [CH]=C + [CH2]NC(=O)CO | 94.1
- C-O: [CH2]C(=O)NCC=C + hydroxyl radical, [OH] | 92.1
- C-C: C=CCN[C]=O + [CH2]O | 85.9
- C-H: C=CCNC(=O)[CH]O + hydrogen atom, [H] | 85.0
- C-N: allyl radical, [CH2]C=C + [NH]C(=O)CO | 81.9
- C-H: C=C[CH]NC(=O)CO + hydrogen atom, [H] | 79.9

### C#CN1CCN(C=O)CC1

- C-N: [C]#C + O=CN1CC[N]CC1 | 114.7
- C-H: [C]#CN1CCN(C=O)CC1 + hydrogen atom, [H] | 114.7
- C-H: C#CN1C[CH]N(C=O)CC1 + hydrogen atom, [H] | 94.8
- C-H: C#CN1[CH]CN(C=O)CC1 + hydrogen atom, [H] | 94.5
- C-H: C#CN1CCN([C]=O)CC1 + hydrogen atom, [H] | 94.4
- C-N: C#CN1CC[N]CC1 + formyl radical, [CH]=O | 93.8

### Cc1cncc(C)c1

- C-H: Cc1[c]c(C)cnc1 + hydrogen atom, [H] | 111.4
- C-H: Cc1[c]ncc(C)c1 + hydrogen atom, [H] | 106.8
- C-C: methyl radical, [CH3] + Cc1c[c]cnc1 | 103.5
- C-H: [CH2]c1cncc(C)c1 + hydrogen atom, [H] | 89.7

### O=Cc1cc(S)on1

- C-S: O=Cc1c[c]on1 + sulfanyl radical, [SH] | 93.8
- C-H: O=[C]c1cc(S)on1 + hydrogen atom, [H] | 93.0
- S-H: O=Cc1cc([S])on1 + hydrogen atom, [H] | 79.5

### CC1CC(Cl)C(=O)O1

- C-H: [CH2]C1CC(Cl)C(=O)O1 + hydrogen atom, [H] | 103.2
- C-H: CC1[CH]C(Cl)C(=O)O1 + hydrogen atom, [H] | 99.2
- C-H: C[C]1CC(Cl)C(=O)O1 + hydrogen atom, [H] | 97.0
- C-C: methyl radical, [CH3] + O=C1O[CH]CC1Cl | 91.5
- C-H: CC1C[C](Cl)C(=O)O1 + hydrogen atom, [H] | 91.0
- C-Cl: CC1C[CH]C(=O)O1 + chlorine atom, [Cl] | 76.2